Bond dissociation enthalpy by substituent (computed, gas phase, 298.15 K, ±2 kJ/mol)

| substituent | molecule | product | bond dissociation enthalpy (kJ/mol) |
| --- | --- | --- | --- |
| formyl | O=CC1CC(=O)N(S)C1 | O=C[C]1CC(=O)N(S)C1 + [H] | 373 |
| dimethylamino | CN(C)C1CC(=O)N(S)C1 | CN(C)[C]1CC(=O)N(S)C1 + [H] | 382 |
| carboxy | O=C(O)C1CC(=O)N(S)C1 | O=C(O)[C]1CC(=O)N(S)C1 + [H] | 385 |
| mercapto | O=C1CC(S)CN1S | O=C1C[C](S)CN1S + [H] | 388 |
| bromo | O=C1CC(Br)CN1S | O=C1C[C](Br)CN1S + [H] | 406 |

| substituent | molecule | product | bond dissociation enthalpy (kJ/mol) |
| --- | --- | --- | --- |
| benzyl | CS(=O)(=O)c1ccc(Cc2ccccc2)s1 | CS(=O)(=O)c1[c]cc(Cc2ccccc2)s1 + [H] | 490 |
| hydroxy | CS(=O)(=O)c1ccc(O)s1 | CS(=O)(=O)c1[c]cc(O)s1 + [H] | 490 |
| phenyl | CS(=O)(=O)c1ccc(-c2ccccc2)s1 | CS(=O)(=O)c1[c]cc(-c2ccccc2)s1 + [H] | 490 |
| H | CS(=O)(=O)c1cccs1 | CS(=O)(=O)c1[c]ccs1 + [H] | 491 |
| ethynyl | C#Cc1ccc(S(C)(=O)=O)s1 | C#Cc1c[c]c(S(C)(=O)=O)s1 + [H] | 492 |

| substituent | molecule | product | bond dissociation enthalpy (kJ/mol) |
| --- | --- | --- | --- |
| formyl | O=CCC(=S)OCC1CC1 | [CH2]C=O + S=[C]OCC1CC1 | 337 |
| oxiranyl | S=C(CC1CO1)OCC1CC1 | S=[C]OCC1CC1 + [CH2]C1CO1 | 361 |
| methoxymethyl | COCCC(=S)OCC1CC1 | [CH2]COC + S=[C]OCC1CC1 | 374 |
| tert-butyl | CC(C)(C)CC(=S)OCC1CC1 | [CH2]C(C)(C)C + S=[C]OCC1CC1 | 375 |
| methylsulfonyl | CS(=O)(=O)CC(=S)OCC1CC1 | [CH2]S(C)(=O)=O + S=[C]OCC1CC1 | 379 |